Calculated positions (Å), a relaxed molecule. Atoms in no particular order

atom x y z
C1 0.40 -2.53 2.07
H2 0.29 -2.97 3.05
H3 1.18 0.27 1.16
H4 1.56 3.57 -0.72
H5 0.86 0.00 -2.52
H6 2.08 0.50 -1.34
P7 -0.02 1.79 -1.17
C8 -1.86 -0.18 -0.47
H9 1.26 -2.86 1.49
H10 1.76 2.29 0.48
H11 -0.74 -0.74 2.59
H12 -1.12 -1.99 -0.99
C13 1.02 2.86 -0.10
O14 -0.82 -2.43 1.33
C15 -0.67 0.60 0.10
H16 -2.20 -1.42 -2.05
C17 1.30 0.85 -2.02
H18 1.76 1.50 -2.76
H19 0.82 -0.96 -0.05
C20 -0.19 -1.22 1.79
C21 0.37 -0.33 0.72
N22 -1.42 -1.15 -1.47
H23 -2.42 -0.65 0.35
H24 0.40 3.42 0.59
H25 -2.53 0.53 -0.96
H26 -1.07 1.25 0.89

Bonds of each atom but hydrogen, with their lengths:
C1: H2 1.08, H9 1.09, O14 1.43, C20 1.46
P7: C13 1.84, C15 1.86, C17 1.83
C8: C15 1.53, N22 1.46, H23 1.10, H25 1.09
C13: H4 1.09, P7 1.84, H10 1.10, H24 1.08
O14: C1 1.43, C20 1.44
C15: P7 1.86, C8 1.53, C21 1.53, H26 1.10
C17: H5 1.08, H6 1.09, P7 1.83, H18 1.09
C20: C1 1.46, H11 1.08, O14 1.44, C21 1.50
C21: H3 1.10, C15 1.53, H19 1.09, C20 1.50
N22: C8 1.46, H12 1.01, H16 1.01

C15 [C@@H]: H26, C8, C21 clockwise seen from P7

SMILES: CP(C)[C@@H](CN)C[C@@H]1CO1

Atoms in the order of the SMILES: C17, P7, C13, C15, C8, N22, C21, C20, C1, O14